Conformers (calculated, gas phase, atoms numbered as in the SMILES, hydrogens last, from a machine-learned potential, ±0.1 kcal/mol)

C[C@@]1(C(=O)O)C[C@H](O)[C@@](C)(Cc2ccc3cnccc3c2)C1:

conformer: shape | energy above the lowest (kcal/mol)
1: C1-C2-C3-O4 159°; C2-C3-O5-H26 -177°; C6-C7-O8-H30 -27°; C7-C9-C11-C12 177°; C9-C11-C12-C13 -93°; hydrogen bond O8-H···O4 1.92 Å | 0.00
2: C1-C2-C3-O4 124°; C2-C3-O5-H26 -180°; C6-C7-O8-H30 -49°; C7-C9-C11-C12 179°; C9-C11-C12-C13 92° | 0.87
3: C1-C2-C3-O4 124°; C2-C3-O5-H26 -180°; C6-C7-O8-H30 174°; C7-C9-C11-C12 -60°; C9-C11-C12-C13 91° | 1.09
4: C1-C2-C3-O4 -2°; C2-C3-O5-H26 179°; C6-C7-O8-H30 -55°; C7-C9-C11-C12 57°; C9-C11-C12-C13 92° | 1.17
5: C1-C2-C3-O4 -109°; C2-C3-O5-H26 -179°; C6-C7-O8-H30 -168°; C7-C9-C11-C12 54°; C9-C11-C12-C13 -90° | 1.61

c1ccc(CO[C@@]23CCC[C@H]2NCC3)cc1:

1: C3-C4-C5-O6 36°; C4-C5-O6-C7 101°; C5-O6-C7-C8 81° | 0.00
2: C3-C4-C5-O6 20°; C4-C5-O6-C7 159°; C5-O6-C7-C8 65° | 0.36
3: C3-C4-C5-O6 -58°; C4-C5-O6-C7 -156°; C5-O6-C7-C8 79° | 0.83
4: C3-C4-C5-O6 -68°; C4-C5-O6-C7 -65°; C5-O6-C7-C8 89° | 1.12
5: C3-C4-C5-O6 142°; C4-C5-O6-C7 -103°; C5-O6-C7-C8 63° | 2.80

COc1cc2c(C(F)(F)F)cccc2[nH]1:

1: C1-O2-C3-C4 0°; C5-C6-C7-F8 180° | 0.00
2: C1-O2-C3-C4 -179°; C5-C6-C7-F8 180° | 4.73

O/N=C/O/N=C/c1nnc(O)cc1F:

1: H15-O1-N2-C3 179°; N2-C3-O4-N5 179°; C3-O4-N5-C6 -180°; N5-C6-C7-N8 -180°; N9-C10-O11-H18 0° | 0.00
2: H15-O1-N2-C3 -180°; N2-C3-O4-N5 0°; C3-O4-N5-C6 -180°; N5-C6-C7-N8 180°; N9-C10-O11-H18 0° | 1.66
3: H15-O1-N2-C3 -180°; N2-C3-O4-N5 179°; C3-O4-N5-C6 180°; N5-C6-C7-N8 0°; N9-C10-O11-H18 0° | 2.42
4: H15-O1-N2-C3 180°; N2-C3-O4-N5 -17°; C3-O4-N5-C6 161°; N5-C6-C7-N8 -22°; N9-C10-O11-H18 0° | 4.78
5: H15-O1-N2-C3 -179°; N2-C3-O4-N5 2°; C3-O4-N5-C6 -179°; N5-C6-C7-N8 -2°; N9-C10-O11-H18 0° | 4.83